## Electron affinities of radicals, calculated (isolated molecules, 298.15 K, machine-learned potential, ±0.5 kcal/mol)

radical,anion,electron affinity (kcal/mol)
CC(C)([CH]C=O)C(F)(F)F,CC(C)([CH-]C=O)C(F)(F)F,52.7
[CH2]S(=O)(=O)C(C)(C)CC1CC1,[CH2-]S(=O)(=O)C(C)(C)CC1CC1,53.0
CC(C)(CC=O)C([O])=O,CC(C)(CC=O)C(=O)[O-],86.8